**Reaction enthalpies from bond strengths (computed, gas phase, 298.15 K, bond dissociation enthalpies in kcal/mol, machine-learned potential, ±0.5 kcal/mol)**

COC(=O)C(O)SC + hydrogen ([H][H]) → CSCO + methyl formate (COC=O): ΔH -2.4 kcal/mol
  broken: C-C in COC(=O)C(O)SC 85.9, H-H in hydrogen ([H][H]) 104.1
  formed: C-H in CSCO 93.0, C-H in methyl formate (COC=O) 99.4

COC(O)C(=O)OCN + hydrogen chloride (Cl) → COC(O)C(=O)OCCl + ammonia (N): ΔH 5.0 kcal/mol
  broken: C-N in COC(O)C(=O)OCN 91.5, Cl-H in hydrogen chloride (Cl) 103.0
  formed: C-Cl in COC(O)C(=O)OCCl 82.3, N-H in ammonia (N) 107.2